## Conformers (computed, gas phase, atoms numbered as in the SMILES, hydrogens last, ±0.4 kJ/mol)

### C=CCNC(=O)[C@@H](N)c1ccc([N+](=O)[O-])cc1

| conformer | shape | ΔE (kJ/mol) |
| --- | --- | --- |
| 1 | C1-C2-C3-N4 -5°; C2-C3-N4-C5 97°; C3-N4-C5-O6 8°; N4-C5-C7-N8 -24°; C5-C7-N8-H25 -69° | 0.0 |
| 2 | C1-C2-C3-N4 120°; C2-C3-N4-C5 103°; C3-N4-C5-O6 6°; N4-C5-C7-N8 -21°; C5-C7-N8-H25 171° | 1.5 |
| 3 | C1-C2-C3-N4 120°; C2-C3-N4-C5 102°; C3-N4-C5-O6 8°; N4-C5-C7-N8 -22°; C5-C7-N8-H25 172° | 1.5 |
| 4 | C1-C2-C3-N4 120°; C2-C3-N4-C5 117°; C3-N4-C5-O6 2°; N4-C5-C7-N8 -151°; C5-C7-N8-H25 -155° | 6.5 |
| 5 | C1-C2-C3-N4 120°; C2-C3-N4-C5 84°; C3-N4-C5-O6 5°; N4-C5-C7-N8 -147°; C5-C7-N8-H25 -35° | 6.9 |

### CS(=O)(=O)/C=C/C1CCCCCC1

| conformer | shape | ΔE (kJ/mol) |
| --- | --- | --- |
| 1 | C1-S2-C5-C6 112°; C5-C6-C7-C8 -123° | 0.0 |
| 2 | C1-S2-C5-C6 112°; C5-C6-C7-C8 123° | 0.1 |
| 3 | C1-S2-C5-C6 -112°; C5-C6-C7-C8 121° | 0.3 |
| 4 | C1-S2-C5-C6 -114°; C5-C6-C7-C8 112° | 0.3 |
| 5 | C1-S2-C5-C6 115°; C5-C6-C7-C8 -133° | 3.1 |

### CS(=O)(=O)/C=C\C1CCCCCC1

| conformer | shape | ΔE (kJ/mol) |
| --- | --- | --- |
| 1 | C1-S2-C5-C6 81°; C5-C6-C7-C8 -132° | 0.0 |
| 2 | C1-S2-C5-C6 82°; C5-C6-C7-C8 100° | 0.8 |
| 3 | C1-S2-C5-C6 76°; C5-C6-C7-C8 -122° | 1.6 |
| 4 | C1-S2-C5-C6 -179°; C5-C6-C7-C8 -121° | 5.1 |